# Computed conformers (isolated molecules, atoms numbered as in the SMILES, hydrogens last, ±0.004 eV)

## COC/C=C(/O)CC(C)C

conformer	shape	ΔE (eV)
1	C1-O2-C3-C4 72°; O2-C3-C4-C5 -115°; C4-C5-O6-H17 1°; C4-C5-C7-C8 -108°; C5-C7-C8-C9 -171°	0.000
2	C1-O2-C3-C4 -71°; O2-C3-C4-C5 122°; C4-C5-O6-H17 -1°; C4-C5-C7-C8 -128°; C5-C7-C8-C9 -178°	0.010
3	C1-O2-C3-C4 64°; O2-C3-C4-C5 72°; C4-C5-O6-H17 -1°; C4-C5-C7-C8 -120°; C5-C7-C8-C9 -177°	0.018
4	C1-O2-C3-C4 -65°; O2-C3-C4-C5 -70°; C4-C5-O6-H17 2°; C4-C5-C7-C8 -118°; C5-C7-C8-C9 -176°	0.041

## COC/C=C(/O)CC(F)(F)F

conformer	shape	ΔE (eV)
1	C1-O2-C3-C4 73°; O2-C3-C4-C5 -120°; C4-C5-O6-H18 3°; C4-C5-C7-C8 -91°; C5-C7-C8-F9 65°	0.000
2	C1-O2-C3-C4 -176°; O2-C3-C4-C5 -123°; C4-C5-O6-H18 2°; C4-C5-C7-C8 -89°; C5-C7-C8-F9 -57°	0.002
3	C1-O2-C3-C4 66°; O2-C3-C4-C5 68°; C4-C5-O6-H18 -5°; C4-C5-C7-C8 99°; C5-C7-C8-F9 -63°	0.023
4	C1-O2-C3-C4 179°; O2-C3-C4-C5 117°; C4-C5-O6-H18 6°; C4-C5-C7-C8 -91°; C5-C7-C8-F9 -56°	0.038

## COC/C=C(\O)CC(F)(F)F

conformer	shape	ΔE (eV)
1	C1-O2-C3-C4 -72°; O2-C3-C4-C5 -32°; C4-C5-O6-H18 9°; C4-C5-C7-C8 -94°; C5-C7-C8-F9 -56°; hydrogen bond O6-H···O2 1.84 Å	0.000
2	C1-O2-C3-C4 73°; O2-C3-C4-C5 32°; C4-C5-O6-H18 -5°; C4-C5-C7-C8 -104°; C5-C7-C8-F9 -62°; hydrogen bond O6-H···O2 1.85 Å	0.024
3	C1-O2-C3-C4 180°; O2-C3-C4-C5 1°; C4-C5-O6-H18 1°; C4-C5-C7-C8 -99°; C5-C7-C8-F9 61°; hydrogen bond O6-H···O2 1.80 Å	0.025
4	C1-O2-C3-C4 72°; O2-C3-C4-C5 34°; C4-C5-O6-H18 -8°; C4-C5-C7-C8 -4°; C5-C7-C8-F9 62°; hydrogen bond O6-H···O2 1.83 Å	0.033
5	C1-O2-C3-C4 71°; O2-C3-C4-C5 -120°; C4-C5-O6-H18 162°; C4-C5-C7-C8 -118°; C5-C7-C8-F9 57°	0.178

## COC/C=C(\O)C[C@H]1CO1

conformer	shape	ΔE (eV)
1	C1-O2-C3-C4 -71°; O2-C3-C4-C5 -36°; C4-C5-O6-H17 9°; C4-C5-C7-C8 15°; C5-C7-C8-C9 -147°; hydrogen bond O6-H···O2 1.86 Å	0.000
2	C1-O2-C3-C4 -178°; O2-C3-C4-C5 2°; C4-C5-O6-H17 0°; C4-C5-C7-C8 114°; C5-C7-C8-C9 93°; hydrogen bond O6-H···O2 1.80 Å	0.017
3	C1-O2-C3-C4 178°; O2-C3-C4-C5 -8°; C4-C5-O6-H17 1°; C4-C5-C7-C8 114°; C5-C7-C8-C9 -150°; hydrogen bond O6-H···O2 1.80 Å	0.020
4	C1-O2-C3-C4 -179°; O2-C3-C4-C5 -5°; C4-C5-O6-H17 1°; C4-C5-C7-C8 -116°; C5-C7-C8-C9 94°; hydrogen bond O6-H···O2 1.80 Å	0.022
5	C1-O2-C3-C4 -178°; O2-C3-C4-C5 16°; C4-C5-O6-H17 -5°; C4-C5-C7-C8 -116°; C5-C7-C8-C9 95°; hydrogen bond O6-H···O2 1.81 Å	0.024

## COC/C=C(/O)CCCO

conformer	shape	ΔE (eV)
1	C1-O2-C3-C4 177°; O2-C3-C4-C5 73°; C4-C5-O6-H17 165°; C4-C5-C7-C8 -97°; C5-C7-C8-C9 -49°; hydrogen bond O6-H···O10 1.93 Å	0.000
2	C1-O2-C3-C4 -64°; O2-C3-C4-C5 -77°; C4-C5-O6-H17 171°; C4-C5-C7-C8 -101°; C5-C7-C8-C9 -50°; hydrogen bond O6-H···O10 1.95 Å	0.019
3	C1-O2-C3-C4 70°; O2-C3-C4-C5 -109°; C4-C5-O6-H17 173°; C4-C5-C7-C8 -118°; C5-C7-C8-C9 -102°; hydrogen bond O6-H···O10 1.81 Å	0.033
4	C1-O2-C3-C4 73°; O2-C3-C4-C5 -113°; C4-C5-O6-H17 1°; C4-C5-C7-C8 -106°; C5-C7-C8-C9 69°	0.034
5	C1-O2-C3-C4 177°; O2-C3-C4-C5 109°; C4-C5-O6-H17 0°; C4-C5-C7-C8 109°; C5-C7-C8-C9 -66°	0.042

## COC/C=C(\O)CCCO

conformer	shape	ΔE (eV)
1	C1-O2-C3-C4 -72°; O2-C3-C4-C5 -35°; C4-C5-O6-H17 7°; C4-C5-C7-C8 -114°; C5-C7-C8-C9 66°; hydrogen bond O6-H···O2 1.86 Å	0.000
2	C1-O2-C3-C4 180°; O2-C3-C4-C5 2°; C4-C5-O6-H17 0°; C4-C5-C7-C8 117°; C5-C7-C8-C9 176°; hydrogen bond O6-H···O2 1.80 Å	0.052
3	C1-O2-C3-C4 179°; O2-C3-C4-C5 -5°; C4-C5-O6-H17 1°; C4-C5-C7-C8 116°; C5-C7-C8-C9 177°; hydrogen bond O6-H···O2 1.80 Å	0.060
4	C1-O2-C3-C4 179°; O2-C3-C4-C5 -4°; C4-C5-O6-H17 1°; C4-C5-C7-C8 114°; C5-C7-C8-C9 174°; hydrogen bond O6-H···O2 1.80 Å	0.061
5	C1-O2-C3-C4 -179°; O2-C3-C4-C5 -2°; C4-C5-O6-H17 1°; C4-C5-C7-C8 119°; C5-C7-C8-C9 -63°; hydrogen bond O6-H···O2 1.80 Å	0.062